# Proton affinities (calculated, gas phase, 298.15 K, ±0.5 kcal/mol)

## CCc1coc(C2CC2)n1

ion formed,atom,proton affinity (kcal/mol)
CCc1coc(C2CC2)[nH+]1,N,224.9

## CCc1coc(CC)n1

ion formed,atom,proton affinity (kcal/mol)
CCc1coc(CC)[nH+]1,N,222.9

## CCc1coc(CO)n1

ion formed,atom,proton affinity (kcal/mol)
CCc1coc(CO)[nH+]1,N,221.5

## CCc1coc(F)n1

ion formed,atom,proton affinity (kcal/mol)
CCc1coc(F)[nH+]1,N,206.3

## CCc1coc(N)n1

ion formed,atom,proton affinity (kcal/mol)
CCc1coc(N)[nH+]1,N,224.6
CCc1coc([NH3+])n1,N,196.1

## CCc1coc(O)n1

ion formed,atom,proton affinity (kcal/mol)
CCc1coc(O)[nH+]1,N,216.8
CCc1coc([OH2+])n1,O,159.6

## CCc1coc(OC(C)=O)n1

ion formed,atom,proton affinity (kcal/mol)
CCc1coc(OC(C)=O)[nH+]1,N,222.4

## CCc1coc(S)n1

ion formed,atom,proton affinity (kcal/mol)
CCc1coc(S)[nH+]1,N,217.2
CCc1coc([SH2+])n1,S,175.5